Computed positions (pm), a relaxed molecule. Atoms in the order of the SMILES, hydrogens last

CO/C=C\CN

Angles: C1–O2–C3 114°, O2–C3–C4 123°, C3–C4–C5 125°, C4–C5–N6 109°

C3=C4 Z: O2 and C5 on the same side

atom x y z
C1 -66.9 -258.1 -14.3
O2 -54.5 -123.3 27.0
C3 70.4 -71.9 9.2
C4 97.0 58.1 21.5
C5 -4.7 163.3 51.4
N6 1.2 267.9 -51.6
H7 -169.1 -288.0 6.3
H8 -46.8 -268.3 -121.1
H9 1.5 -322.4 41.5
H10 147.9 -144.3 -13.9
H11 199.3 89.7 6.9
H12 -102.9 116.6 61.5
H13 19.0 210.6 146.8
H14 -65.2 341.2 -30.4
H15 -26.2 228.6 -140.7